## Computed electron affinities of radicals (gas phase, 298.15 K, ±2 kJ/mol)

radical	anion	electron affinity (kJ/mol)
[CH2]C(=O)c1ccns1	[CH2-]C(=O)c1ccns1	239.1
CC(C)C1=CC(=O)[N]C(=O)N1	CC(C)c1cc(=O)[n-]c(=O)[nH]1	367.6
CC(C)C1=CC(=O)NC(=O)[N]1	CC(C)c1cc(=O)[nH]c(=O)[n-]1	333.9
O=C[C](CCc1ccccc1)C(=O)NCCl	O=C[C-](CCc1ccccc1)C(=O)NCCl	301.5
O=CC(CCc1ccccc1)C(=O)[N]CCl	O=CC(CCc1ccccc1)C(=O)[N-]CCl	364.1
CN(C)N1CC[C](C#N)CC1=O	CN(C)N1CC[C-](C#N)CC1=O	167.3
CN(C)N1CCC(C#N)[CH]C1=O	CN(C)N1CCC(C#N)[CH-]C1=O	207.5
COC[C](C=O)Cc1ccccc1	COC[C-](C=O)Cc1ccccc1	203.7